# Tautomeric equilibria, computed (isolated molecules, 298.15 K, ±1.4 kJ/mol)

{"tautomer_a": "CSNC(S)=NO", "tautomer_b": "CSNC(=S)NO", "delta_h_a_to_b_kj_per_mol": -19.4, "delta_g_a_to_b_kj_per_mol": -18.2}
{"tautomer_a": "CSNC(S)N=O", "tautomer_b": "CSNC(=S)NO", "delta_h_a_to_b_kj_per_mol": -119.4, "delta_g_a_to_b_kj_per_mol": -116.7}
{"tautomer_a": "CSN=C(S)NO", "tautomer_b": "CSNC(=S)NO", "delta_h_a_to_b_kj_per_mol": -45.8, "delta_g_a_to_b_kj_per_mol": -44.0}